Proton affinities of O=CC(CO)CC(F)F, computed (gas phase, 298.15 K, ±0.02 eV)

ion formed,atom,proton affinity (eV)
O=CC(C[OH2+])CC(F)F,O,8.666
OCC(C=[OH+])CC(F)F,O,8.611